# Computed conformers of COC(=O)c1ccc(/C=C/c2cnc3ccccc3n2)cc1 (gas phase, atoms numbered as in the SMILES, hydrogens last, ±0.4 kJ/mol)

conformer	shape	energy above the lowest (kJ/mol)
1	C1-O2-C3-O4 0°; O2-C3-C5-C6 -1°; C7-C8-C9-C10 5°; C9-C10-C11-C12 -179°	0.0
2	C1-O2-C3-O4 0°; O2-C3-C5-C6 179°; C7-C8-C9-C10 174°; C9-C10-C11-C12 -5°	2.1
3	C1-O2-C3-O4 0°; O2-C3-C5-C6 0°; C7-C8-C9-C10 173°; C9-C10-C11-C12 -4°	2.1